Reaction energies, computed (gas phase, 298.15 K, machine-learned potential, ±3 kJ/mol)

reaction: heat of reaction (kJ/mol); Gibbs energy of reaction (kJ/mol)
- FC(F)(F)N1C=CCC1 + chlorine, ClCl → FC(F)(F)N1C=CCC1Cl + hydrogen chloride, Cl: -120; -120
- FC(F)(F)N1C=CCC1 + water, O → OC1CCCN1C(F)(F)F: -52; -5
- FC(F)(F)N1C=CCC1 + hydrogen bromide, Br → FC(F)(F)N1CCCC1Br: -69; -24
- FC(F)(F)N1C=CCC1 + water, O → OC1CCN(C(F)(F)F)C1: -34; 13
- FC(F)(F)ON1C=CCC1 + hydrogen bromide, Br → FC(F)(F)ON1CCC(Br)C1: -61; -14
- FC(F)(F)ON1C=CCC1 + hydrogen chloride, Cl → FC(F)(F)ON1CCCC1Cl: -61; -16
- FC(F)(F)ON1C=CCC1 + water, O → OC1CCN(OC(F)(F)F)C1: -37; 12
- FC(F)(F)ON1C=CCC1 + hydrogen bromide, Br → FC(F)(F)ON1CCCC1Br: -70; -25
- FC(F)(F)c1ccc(N2C=CCC2)cc1 + hydrogen bromide, Br → FC(F)(F)c1ccc(N2CCCC2Br)cc1: -83; -35
- FC(F)(F)c1ccc(N2C=CCC2)cc1 + chlorine, ClCl → FC(F)(F)c1ccc(N2C=CC(Cl)C2)cc1 + hydrogen chloride, Cl: -129; -125
- FC(F)(F)c1ccc(N2C=CCC2)cc1 + chlorine, ClCl → FC(F)(F)c1ccc(N2C=CCC2)c(Cl)c1 + hydrogen chloride, Cl: -106; -101
- FC(F)(F)c1ccc(N2C=CCC2)cc1 + methane, C → Cc1ccc(N2C=CCC2)cc1 + fluoroform, FC(F)F: 30; 20